## Calculated enthalpies of homolysis (gas phase, 298.15 K, some bonds left out, ±0.5 kcal/mol)

### CNC1CCC(S)CO1

{"bond": "C-S", "radicals_formed": "CNC1CC[CH]CO1 + [SH]", "enthalpy_of_homolysis_kcal_per_mol": 76.3}
{"bond": "C-N", "radicals_formed": "[CH3] + [NH]C1CCC(S)CO1", "enthalpy_of_homolysis_kcal_per_mol": 83.9}
{"bond": "C-N", "radicals_formed": "C[NH] + SC1CC[CH]OC1", "enthalpy_of_homolysis_kcal_per_mol": 87.6}
{"bond": "S-H", "radicals_formed": "CNC1CCC([S])CO1 + [H]", "enthalpy_of_homolysis_kcal_per_mol": 87.9}
{"bond": "C-H", "radicals_formed": "CN[C]1CCC(S)CO1 + [H]", "enthalpy_of_homolysis_kcal_per_mol": 94.5}
{"bond": "C-H", "radicals_formed": "[CH2]NC1CCC(S)CO1 + [H]", "enthalpy_of_homolysis_kcal_per_mol": 94.6}
{"bond": "C-H", "radicals_formed": "CNC1CC[C](S)CO1 + [H]", "enthalpy_of_homolysis_kcal_per_mol": 94.9}
{"bond": "C-H", "radicals_formed": "CNC1CCC(S)[CH]O1 + [H]", "enthalpy_of_homolysis_kcal_per_mol": 96.6}
{"bond": "N-H", "radicals_formed": "C[N]C1CCC(S)CO1 + [H]", "enthalpy_of_homolysis_kcal_per_mol": 98.1}
{"bond": "C-H", "radicals_formed": "CNC1C[CH]C(S)CO1 + [H]", "enthalpy_of_homolysis_kcal_per_mol": 99.2}
{"bond": "C-H", "radicals_formed": "CNC1[CH]CC(S)CO1 + [H]", "enthalpy_of_homolysis_kcal_per_mol": 100.7}

### CNC1CCC(S)CS1

{"bond": "C-S", "radicals_formed": "CNC1CC[CH]CS1 + [SH]", "enthalpy_of_homolysis_kcal_per_mol": 74.3}
{"bond": "C-N", "radicals_formed": "C[NH] + SC1CC[CH]SC1", "enthalpy_of_homolysis_kcal_per_mol": 78.2}
{"bond": "C-N", "radicals_formed": "[CH3] + [NH]C1CCC(S)CS1", "enthalpy_of_homolysis_kcal_per_mol": 81.0}
{"bond": "S-H", "radicals_formed": "CNC1CCC([S])CS1 + [H]", "enthalpy_of_homolysis_kcal_per_mol": 87.8}
{"bond": "C-H", "radicals_formed": "CN[C]1CCC(S)CS1 + [H]", "enthalpy_of_homolysis_kcal_per_mol": 89.7}
{"bond": "C-H", "radicals_formed": "CNC1CCC(S)[CH]S1 + [H]", "enthalpy_of_homolysis_kcal_per_mol": 93.2}
{"bond": "C-H", "radicals_formed": "[CH2]NC1CCC(S)CS1 + [H]", "enthalpy_of_homolysis_kcal_per_mol": 93.3}
{"bond": "C-H", "radicals_formed": "CNC1CC[C](S)CS1 + [H]", "enthalpy_of_homolysis_kcal_per_mol": 93.8}
{"bond": "N-H", "radicals_formed": "C[N]C1CCC(S)CS1 + [H]", "enthalpy_of_homolysis_kcal_per_mol": 93.8}
{"bond": "C-H", "radicals_formed": "CNC1[CH]CC(S)CS1 + [H]", "enthalpy_of_homolysis_kcal_per_mol": 98.3}
{"bond": "C-H", "radicals_formed": "CNC1C[CH]C(S)CS1 + [H]", "enthalpy_of_homolysis_kcal_per_mol": 99.2}

### CNC1CCC1(Br)SC

{"bond": "C-Br", "radicals_formed": "CNC1CC[C]1SC + [Br]", "enthalpy_of_homolysis_kcal_per_mol": 67.2}
{"bond": "C-S", "radicals_formed": "CNC1CCC1([S])Br + [CH3]", "enthalpy_of_homolysis_kcal_per_mol": 72.6}
{"bond": "C-S", "radicals_formed": "CNC1CC[C]1Br + C[S]", "enthalpy_of_homolysis_kcal_per_mol": 74.5}
{"bond": "C-N", "radicals_formed": "[CH3] + CSC1(Br)CCC1[NH]", "enthalpy_of_homolysis_kcal_per_mol": 83.0}
{"bond": "C-N", "radicals_formed": "C[NH] + CSC1(Br)[CH]CC1", "enthalpy_of_homolysis_kcal_per_mol": 85.7}
{"bond": "C-H", "radicals_formed": "[CH2]NC1CCC1(Br)SC + [H]", "enthalpy_of_homolysis_kcal_per_mol": 92.8}
{"bond": "C-H", "radicals_formed": "[CH2]SC1(Br)CCC1NC + [H]", "enthalpy_of_homolysis_kcal_per_mol": 95.1}
{"bond": "N-H", "radicals_formed": "C[N]C1CCC1(Br)SC + [H]", "enthalpy_of_homolysis_kcal_per_mol": 96.0}
{"bond": "C-H", "radicals_formed": "CNC1C[CH]C1(Br)SC + [H]", "enthalpy_of_homolysis_kcal_per_mol": 99.7}
{"bond": "C-H", "radicals_formed": "CNC1[CH]CC1(Br)SC + [H]", "enthalpy_of_homolysis_kcal_per_mol": 101.7}

### CNC1CCC2CCCC2(CNc2nn[nH]n2)C1

{"bond": "C-C", "radicals_formed": "CNC1CCC2CCC[C]2C1 + [CH2]Nc1nn[nH]n1", "enthalpy_of_homolysis_kcal_per_mol": 77.2}
{"bond": "C-N", "radicals_formed": "[CH2]C12CCCC1CCC(NC)C2 + [NH]c1nn[nH]n1", "enthalpy_of_homolysis_kcal_per_mol": 79.2}
{"bond": "C-N", "radicals_formed": "[CH3] + [NH]C1CCC2CCCC2(CNc2nn[nH]n2)C1", "enthalpy_of_homolysis_kcal_per_mol": 81.4}
{"bond": "C-N", "radicals_formed": "C[NH] + [CH]1CCC2CCCC2(CNc2nn[nH]n2)C1", "enthalpy_of_homolysis_kcal_per_mol": 82.1}
{"bond": "N-H", "radicals_formed": "CNC1CCC2CCCC2(CNC2=N[N]N=N2)C1 + [H]", "enthalpy_of_homolysis_kcal_per_mol": 86.2}
{"bond": "C-H", "radicals_formed": "CN[C]1CCC2CCCC2(CNc2nn[nH]n2)C1 + [H]", "enthalpy_of_homolysis_kcal_per_mol": 90.6}
{"bond": "C-H", "radicals_formed": "CNC1CCC2CCCC2([CH]Nc2nn[nH]n2)C1 + [H]", "enthalpy_of_homolysis_kcal_per_mol": 92.7}
{"bond": "C-H", "radicals_formed": "[CH2]NC1CCC2CCCC2(CNc2nn[nH]n2)C1 + [H]", "enthalpy_of_homolysis_kcal_per_mol": 92.7}
{"bond": "N-H", "radicals_formed": "CNC1CCC2CCCC2(C[N]c2nn[nH]n2)C1 + [H]", "enthalpy_of_homolysis_kcal_per_mol": 93.0}
{"bond": "N-H", "radicals_formed": "C[N]C1CCC2CCCC2(CNc2nn[nH]n2)C1 + [H]", "enthalpy_of_homolysis_kcal_per_mol": 93.9}
{"bond": "C-H", "radicals_formed": "CNC1CC[C]2CCCC2(CNc2nn[nH]n2)C1 + [H]", "enthalpy_of_homolysis_kcal_per_mol": 94.3}
{"bond": "C-H", "radicals_formed": "CNC1CCC2C[CH]CC2(CNc2nn[nH]n2)C1 + [H]", "enthalpy_of_homolysis_kcal_per_mol": 95.3}
{"bond": "C-H", "radicals_formed": "CNC1CCC2[CH]CCC2(CNc2nn[nH]n2)C1 + [H]", "enthalpy_of_homolysis_kcal_per_mol": 96.1}
{"bond": "C-H", "radicals_formed": "CNC1CCC2CC[CH]C2(CNc2nn[nH]n2)C1 + [H]", "enthalpy_of_homolysis_kcal_per_mol": 97.1}
{"bond": "C-H", "radicals_formed": "CNC1[CH]C2(CNc3nn[nH]n3)CCCC2CC1 + [H]", "enthalpy_of_homolysis_kcal_per_mol": 97.2}
{"bond": "C-H", "radicals_formed": "CNC1C[CH]C2CCCC2(CNc2nn[nH]n2)C1 + [H]", "enthalpy_of_homolysis_kcal_per_mol": 98.2}
{"bond": "C-H", "radicals_formed": "CNC1[CH]CC2CCCC2(CNc2nn[nH]n2)C1 + [H]", "enthalpy_of_homolysis_kcal_per_mol": 98.9}
{"bond": "C-N", "radicals_formed": "CNC1CCC2CCCC2(C[NH])C1 + [c]1nn[nH]n1", "enthalpy_of_homolysis_kcal_per_mol": 112.7}

### CNC1CCC2CCCC2C1

{"bond": "C-N", "radicals_formed": "[CH3] + [NH]C1CCC2CCCC2C1", "enthalpy_of_homolysis_kcal_per_mol": 81.3}
{"bond": "C-N", "radicals_formed": "C[NH] + [CH]1CCC2CCCC2C1", "enthalpy_of_homolysis_kcal_per_mol": 82.6}
{"bond": "C-H", "radicals_formed": "CN[C]1CCC2CCCC2C1 + [H]", "enthalpy_of_homolysis_kcal_per_mol": 91.0}
{"bond": "C-H", "radicals_formed": "[CH2]NC1CCC2CCCC2C1 + [H]", "enthalpy_of_homolysis_kcal_per_mol": 91.9}
{"bond": "C-H", "radicals_formed": "CNC1CCC2CCC[C]2C1 + [H]", "enthalpy_of_homolysis_kcal_per_mol": 94.4}
{"bond": "N-H", "radicals_formed": "C[N]C1CCC2CCCC2C1 + [H]", "enthalpy_of_homolysis_kcal_per_mol": 94.5}
{"bond": "C-H", "radicals_formed": "CNC1CC[C]2CCCC2C1 + [H]", "enthalpy_of_homolysis_kcal_per_mol": 94.9}
{"bond": "C-H", "radicals_formed": "CNC1CCC2C[CH]CC2C1 + [H]", "enthalpy_of_homolysis_kcal_per_mol": 96.6}
{"bond": "C-H", "radicals_formed": "CNC1CCC2[CH]CCC2C1 + [H]", "enthalpy_of_homolysis_kcal_per_mol": 96.8}
{"bond": "C-H", "radicals_formed": "CNC1CCC2CC[CH]C2C1 + [H]", "enthalpy_of_homolysis_kcal_per_mol": 96.9}
{"bond": "C-H", "radicals_formed": "CNC1C[CH]C2CCCC2C1 + [H]", "enthalpy_of_homolysis_kcal_per_mol": 98.6}
{"bond": "C-H", "radicals_formed": "CNC1[CH]C2CCCC2CC1 + [H]", "enthalpy_of_homolysis_kcal_per_mol": 99.6}
{"bond": "C-H", "radicals_formed": "CNC1[CH]CC2CCCC2C1 + [H]", "enthalpy_of_homolysis_kcal_per_mol": 99.7}

### CNC1CCCC(C)C1

{"bond": "C-N", "radicals_formed": "[CH3] + CC1CCCC([NH])C1", "enthalpy_of_homolysis_kcal_per_mol": 81.4}
{"bond": "C-N", "radicals_formed": "C[NH] + CC1C[CH]CCC1", "enthalpy_of_homolysis_kcal_per_mol": 82.8}
{"bond": "C-C", "radicals_formed": "CNC1C[CH]CCC1 + [CH3]", "enthalpy_of_homolysis_kcal_per_mol": 89.2}
{"bond": "C-H", "radicals_formed": "CN[C]1CCCC(C)C1 + [H]", "enthalpy_of_homolysis_kcal_per_mol": 91.3}
{"bond": "C-H", "radicals_formed": "[CH2]NC1CCCC(C)C1 + [H]", "enthalpy_of_homolysis_kcal_per_mol": 92.3}
{"bond": "N-H", "radicals_formed": "C[N]C1CCCC(C)C1 + [H]", "enthalpy_of_homolysis_kcal_per_mol": 94.4}
{"bond": "C-H", "radicals_formed": "CNC1CCC[C](C)C1 + [H]", "enthalpy_of_homolysis_kcal_per_mol": 97.2}
{"bond": "C-H", "radicals_formed": "CNC1C[CH]CC(C)C1 + [H]", "enthalpy_of_homolysis_kcal_per_mol": 98.9}
{"bond": "C-H", "radicals_formed": "CNC1CC[CH]C(C)C1 + [H]", "enthalpy_of_homolysis_kcal_per_mol": 99.5}
{"bond": "C-H", "radicals_formed": "CNC1[CH]CCC(C)C1 + [H]", "enthalpy_of_homolysis_kcal_per_mol": 99.7}
{"bond": "C-H", "radicals_formed": "CNC1[CH]C(C)CCC1 + [H]", "enthalpy_of_homolysis_kcal_per_mol": 99.9}
{"bond": "C-H", "radicals_formed": "[CH2]C1CCCC(NC)C1 + [H]", "enthalpy_of_homolysis_kcal_per_mol": 101.8}

### CNC1CCCC1

{"bond": "C-N", "radicals_formed": "C[NH] + [CH]1CCCC1", "enthalpy_of_homolysis_kcal_per_mol": 80.2}
{"bond": "C-N", "radicals_formed": "[CH3] + [NH]C1CCCC1", "enthalpy_of_homolysis_kcal_per_mol": 82.0}
{"bond": "C-H", "radicals_formed": "CN[C]1CCCC1 + [H]", "enthalpy_of_homolysis_kcal_per_mol": 90.2}
{"bond": "C-H", "radicals_formed": "[CH2]NC1CCCC1 + [H]", "enthalpy_of_homolysis_kcal_per_mol": 92.3}
{"bond": "N-H", "radicals_formed": "C[N]C1CCCC1 + [H]", "enthalpy_of_homolysis_kcal_per_mol": 94.3}
{"bond": "C-H", "radicals_formed": "CNC1C[CH]CC1 + [H]", "enthalpy_of_homolysis_kcal_per_mol": 96.4}
{"bond": "C-H", "radicals_formed": "CNC1[CH]CCC1 + [H]", "enthalpy_of_homolysis_kcal_per_mol": 97.2}